# Conformers (computed, gas phase, atoms numbered as in the SMILES, hydrogens last, from a machine-learned potential, ±0.004 eV)

## CC(C)C[C@H](S)Cl

{"conformer": "1", "shape": "C1-C2-C4-C5 -180°; C2-C4-C5-S6 -179°; C4-C5-S6-H18 176°", "delta_e_ev": 0.000}
{"conformer": "2", "shape": "C1-C2-C4-C5 179°; C2-C4-C5-S6 -176°; C4-C5-S6-H18 -55°", "delta_e_ev": 0.002}
{"conformer": "3", "shape": "C1-C2-C4-C5 -58°; C2-C4-C5-S6 -60°; C4-C5-S6-H18 -52°", "delta_e_ev": 0.017}
{"conformer": "4", "shape": "C1-C2-C4-C5 -179°; C2-C4-C5-S6 179°; C4-C5-S6-H18 58°", "delta_e_ev": 0.061}
{"conformer": "5", "shape": "C1-C2-C4-C5 -58°; C2-C4-C5-S6 -63°; C4-C5-S6-H18 68°", "delta_e_ev": 0.071}

## S[C@H]1CCCC[C@@H]1c1ccccc1

{"conformer": "1", "shape": "H14-S1-C2-C3 -178°; C6-C7-C8-C9 -64°; S1 on C2 equatorial; C8 on C7 equatorial", "delta_e_ev": 0.000}
{"conformer": "2", "shape": "H14-S1-C2-C3 -60°; C6-C7-C8-C9 112°; S1 on C2 equatorial; C8 on C7 equatorial", "delta_e_ev": 0.059}
{"conformer": "3", "shape": "H14-S1-C2-C3 168°; C6-C7-C8-C9 -2°; S1 on C2 axial; C8 on C7 axial", "delta_e_ev": 0.193}
{"conformer": "4", "shape": "H14-S1-C2-C3 -65°; C6-C7-C8-C9 176°; S1 on C2 axial; C8 on C7 axial", "delta_e_ev": 0.197}
{"conformer": "5", "shape": "H14-S1-C2-C3 -66°; C6-C7-C8-C9 -62°; S1 on C2 axial; C8 on C7 axial", "delta_e_ev": 0.250}

## OCC[C@H]1O[C@H]2CCCC[C@@]23NCC[C@@H]13

{"conformer": "1", "shape": "H16-O1-C2-C3 50°; O1-C2-C3-C4 -74°; C2-C3-C4-O5 55°; O5 on C6 equatorial; N12 on C11 axial; C15 on C11 equatorial; hydrogen bond O1-H···O5 1.96 Å", "delta_e_ev": 0.000}
{"conformer": "2", "shape": "H16-O1-C2-C3 65°; O1-C2-C3-C4 -60°; C2-C3-C4-O5 -32°; O5 on C6 equatorial; N12 on C11 axial; C15 on C11 equatorial; hydrogen bond O1-H···N12 1.98 Å", "delta_e_ev": 0.051}
{"conformer": "3", "shape": "H16-O1-C2-C3 -48°; O1-C2-C3-C4 73°; C2-C3-C4-O5 -46°; O5 on C6 equatorial; N12 on C11 axial; C15 on C11 equatorial; hydrogen bond O1-H···O5 1.95 Å", "delta_e_ev": 0.060}
{"conformer": "4", "shape": "H16-O1-C2-C3 -171°; O1-C2-C3-C4 66°; C2-C3-C4-O5 60°; O5 on C6 equatorial; N12 on C11 axial; C15 on C11 equatorial", "delta_e_ev": 0.093}
{"conformer": "5", "shape": "H16-O1-C2-C3 -64°; O1-C2-C3-C4 -179°; C2-C3-C4-O5 57°; O5 on C6 equatorial; N12 on C11 axial; C15 on C11 equatorial", "delta_e_ev": 0.119}

## COOC[C@H](O)CCO

{"conformer": "1", "shape": "C1-O2-O3-C4 167°; O2-O3-C4-C5 -68°; O3-C4-C5-O6 77°; C4-C5-O6-H16 -44°; C4-C5-C7-C8 -177°; hydrogen bond O6-H···O2 1.99 Å; hydrogen bond O9-H···O6 1.99 Å", "delta_e_ev": 0.000}
{"conformer": "2", "shape": "C1-O2-O3-C4 -112°; O2-O3-C4-C5 172°; O3-C4-C5-O6 -63°; C4-C5-O6-H16 53°; C4-C5-C7-C8 179°; hydrogen bond O9-H···O6 2.00 Å", "delta_e_ev": 0.028}
{"conformer": "3", "shape": "C1-O2-O3-C4 106°; O2-O3-C4-C5 68°; O3-C4-C5-O6 -76°; C4-C5-O6-H16 44°; C4-C5-C7-C8 62°; hydrogen bond O6-H···O2 1.99 Å; hydrogen bond O9-H···O6 1.96 Å", "delta_e_ev": 0.030}
{"conformer": "4", "shape": "C1-O2-O3-C4 132°; O2-O3-C4-C5 -75°; O3-C4-C5-O6 -57°; C4-C5-O6-H16 45°; C4-C5-C7-C8 -178°", "delta_e_ev": 0.068}
{"conformer": "5", "shape": "C1-O2-O3-C4 124°; O2-O3-C4-C5 169°; O3-C4-C5-O6 -63°; C4-C5-O6-H16 47°; C4-C5-C7-C8 166°", "delta_e_ev": 0.075}